**Calculated geometry and vibrations (gas phase, Å, at the energy minimum)**

C=C[C@@H]1NCCc2cc(S(N)(=O)=O)ccc21, C11H14N2O2S

Harmonic vibrations (cm^-1): 21, 55, 72, 79, 137, 152, 160, 194, 227, 280, 290, 327, 355, 361, 407, 413, 454, 470, 478, 487, 516, 566, 579, 621, 633, 661, 703, 726, 789, 833, 856, 864, 911, 918, 927, 947, 957, 988, 1000, 1020, 1054, 1084, 1091, 1119, 1145, 1164, 1183, 1187, 1219, 1220, 1245, 1265, 1286, 1304, 1315, 1326, 1345, 1366, 1407, 1410, 1443, 1460, 1476, 1484, 1511, 1527, 1589, 1620, 1649, 1692, 2921, 2951, 3041, 3088, 3098, 3142, 3166, 3187, 3191, 3214, 3237, 3536, 3541, 3657
Zero-point energy: 6.608 eV
Entropy at 298.15 K (vibrations below 60 cm^-1 counted as 60): 508.5 J/(mol K)
Rotational constants (GHz): 1.044, 0.261, 0.222

30
C=C[C@@H]1NCCc2cc(S(N)(=O)=O)ccc21
C -0.14 0.54 -0.37
H -0.81 2.06 0.99
H 1.61 -2.22 0.55
S 1.54 -1.52 3.30
C 0.55 -0.67 -0.50
H -0.01 -2.14 4.76
H 0.13 0.95 3.00
C 0.89 -0.71 1.88
H 0.03 -2.12 -1.98
O 2.57 -2.41 2.87
C 1.06 -1.29 0.63
H 1.36 0.43 -2.98
H 0.50 -3.42 3.79
C -2.38 3.11 -1.42
C -0.28 1.12 0.90
C 0.52 -0.29 -2.96
H 1.75 -1.73 -1.92
H -2.82 1.08 -1.08
N -0.76 0.36 -2.72
C -0.69 1.27 -1.58
C -2.07 1.81 -1.33
H -3.38 3.46 -1.24
H -0.02 2.12 -1.78
C 0.23 0.50 2.03
C 0.75 -1.30 -1.86
H 0.48 -0.79 -3.93
N 0.29 -2.44 3.84
H -1.63 3.85 -1.67
O 1.78 -0.52 4.30
H -1.05 0.89 -3.53

CS(=O)(=O)[C@@H](CCCO)Oc1cn[nH]n1, C7H13N3O4S

Harmonic vibrations (cm^-1): 22, 40, 51, 69, 111, 126, 151, 170, 185, 211, 246, 259, 299, 314, 352, 388, 449, 460, 464, 488, 518, 541, 620, 697, 713, 738, 779, 788, 843, 855, 872, 923, 967, 983, 985, 1000, 1013, 1050, 1109, 1120, 1142, 1158, 1181, 1202, 1212, 1229, 1260, 1298, 1310, 1352, 1366, 1374, 1388, 1395, 1400, 1403, 1433, 1444, 1461, 1462, 1480, 1491, 1518, 1521, 1580, 3015, 3041, 3046, 3062, 3074, 3091, 3102, 3124, 3166, 3179, 3298, 3688, 3720
Zero-point energy: 6.053 eV
Entropy at 298.15 K (vibrations below 60 cm^-1 counted as 60): 519.3 J/(mol K)
Rotational constants (GHz): 0.638, 0.477, 0.326

28
CS(=O)(=O)[C@@H](CCCO)Oc1cn[nH]n1
H 3.63 1.70 -1.51
C -1.61 1.11 -2.04
H -0.64 -4.04 1.05
H -1.78 -2.94 0.23
C -0.26 -0.36 0.52
O 0.49 0.62 1.22
C -1.68 0.14 0.34
H -2.71 1.87 -0.39
S -0.17 -1.84 1.56
H -0.11 -3.15 -0.40
O -0.41 0.43 -2.38
H -0.99 2.10 -0.23
H 3.09 1.08 2.44
N 3.17 1.50 -0.65
C 2.88 1.17 1.39
H -2.09 0.35 1.33
H 0.34 0.91 -2.01
C 1.69 0.94 0.70
O -1.09 -1.72 2.65
C -0.74 -3.12 0.48
N 3.81 1.52 0.51
H 0.21 -0.62 -0.42
H -1.69 2.05 -2.58
C -1.75 1.39 -0.55
N 1.88 1.16 -0.60
O 1.23 -2.07 1.82
H -2.42 0.47 -2.37
H -2.28 -0.66 -0.10

CS(=O)(=O)[C@@H]1CC(=O)N(C=O)C1, C6H9NO4S

Harmonic vibrations (cm^-1): 46, 63, 82, 165, 201, 210, 218, 232, 289, 308, 323, 369, 434, 460, 509, 556, 609, 648, 671, 740, 790, 854, 923, 952, 971, 992, 1038, 1046, 1055, 1088, 1162, 1186, 1214, 1248, 1279, 1312, 1321, 1341, 1358, 1378, 1388, 1425, 1458, 1463, 1474, 1537, 1764, 1814, 3059, 3070, 3072, 3074, 3108, 3127, 3139, 3163, 3173
Zero-point energy: 4.336 eV
Entropy at 298.15 K (vibrations below 60 cm^-1 counted as 60): 446.5 J/(mol K)
Rotational constants (GHz): 1.424, 0.625, 0.525

21
CS(=O)(=O)[C@@H]1CC(=O)N(C=O)C1
H -1.33 1.70 -0.37
H -0.69 3.04 0.61
H 2.19 -0.09 -0.89
C -1.27 -1.92 1.43
O -2.10 -1.32 -1.24
H -2.27 -2.17 1.09
C 1.16 -0.01 -0.56
H 1.52 -1.76 0.68
O 1.93 1.99 0.91
C -0.99 -1.06 -0.85
H -0.77 1.40 1.32
C -0.62 1.97 0.40
C 0.87 -0.89 0.66
O -0.83 -2.13 2.53
H -0.20 0.37 -2.26
C 0.15 -0.44 -1.63
H 0.57 -1.21 -2.27
O 1.17 2.45 -1.42
N -0.51 -1.31 0.44
S 1.04 1.74 -0.18
H 0.97 -0.37 1.60

N[C@@H]1CC[C@@H](O)[C@H](C(F)(F)F)C1, C7H12F3NO

Harmonic vibrations (cm^-1): 55, 87, 124, 172, 238, 252, 261, 285, 321, 333, 354, 390, 420, 440, 469, 511, 561, 572, 636, 697, 796, 845, 865, 887, 918, 980, 996, 1060, 1068, 1094, 1098, 1119, 1136, 1141, 1171, 1192, 1246, 1261, 1280, 1295, 1301, 1323, 1335, 1348, 1366, 1383, 1410, 1422, 1433, 1448, 1494, 1501, 1510, 1658, 2948, 3001, 3033, 3041, 3046, 3061, 3080, 3098, 3104, 3499, 3585, 3856
Zero-point energy: 5.388 eV
Entropy at 298.15 K (vibrations below 60 cm^-1 counted as 60): 435.8 J/(mol K)
Rotational constants (GHz): 1.353, 0.700, 0.518

24
N[C@@H]1CC[C@@H](O)[C@H](C(F)(F)F)C1
C 0.24 0.68 0.92
C -0.03 1.59 -0.27
C -0.29 -1.36 -0.48
H 0.32 -0.33 -2.23
C 0.72 -0.71 0.48
C -1.07 0.94 -1.17
F 1.88 -0.99 2.51
H -0.75 3.48 -0.55
O 0.19 -2.55 -1.07
C -0.59 -0.43 -1.64
F -0.14 -1.74 2.43
H -1.26 1.58 -2.04
H -1.34 -0.91 -2.27
H 0.15 3.33 0.80
H -0.69 0.58 1.49
H 0.90 1.69 -0.84
F 1.44 -2.78 1.40
H 0.98 1.13 1.58
H -1.21 -1.55 0.08
H 1.68 -0.63 -0.04
N -0.54 2.86 0.23
C 0.98 -1.55 1.70
H -2.01 0.86 -0.62
H 0.42 -3.18 -0.38

N[C@@H]1CC[C@H](O)[C@H](C(F)(F)F)C1, C7H12F3NO

Harmonic vibrations (cm^-1): 54, 109, 130, 154, 228, 252, 257, 288, 315, 328, 329, 371, 432, 452, 491, 529, 568, 583, 705, 714, 796, 842, 869, 887, 915, 954, 982, 995, 1057, 1085, 1094, 1118, 1134, 1159, 1168, 1203, 1215, 1258, 1276, 1297, 1307, 1315, 1348, 1367, 1382, 1390, 1395, 1418, 1434, 1443, 1485, 1489, 1503, 1658, 3006, 3032, 3039, 3044, 3046, 3050, 3098, 3101, 3104, 3487, 3574, 3849
Zero-point energy: 5.391 eV
Entropy at 298.15 K (vibrations below 60 cm^-1 counted as 60): 434.3 J/(mol K)
Rotational constants (GHz): 1.462, 0.668, 0.551

24
N[C@@H]1CC[C@H](O)[C@H](C(F)(F)F)C1
C -0.48 -1.01 0.01
F -3.29 -0.38 0.16
H -1.20 -1.75 -0.32
H 2.13 -0.25 0.58
H -1.32 0.61 -1.12
H 0.91 1.62 -1.51
H -0.51 2.44 0.28
H -0.40 1.30 2.31
H -0.22 -1.23 1.05
O 0.36 1.24 1.72
C 1.79 -0.04 -0.44
C -1.08 0.39 -0.08
H 1.75 -2.61 0.15
C -0.07 1.45 0.39
C 0.79 -1.11 -0.85
H 1.90 2.10 -0.14
F -2.93 1.72 0.52
C -2.40 0.49 0.64
H 0.51 -0.93 -1.89
H 0.78 -3.15 -1.04
F -2.29 0.25 1.96
C 1.18 1.36 -0.48
N 1.44 -2.41 -0.80
H 2.66 -0.10 -1.09

CC(=O)O/C=C(/C#N)C1CC1, C8H9NO2

Harmonic vibrations (cm^-1): 28, 36, 74, 89, 92, 132, 184, 239, 295, 326, 391, 455, 524, 553, 593, 604, 649, 750, 802, 831, 898, 922, 941, 967, 1014, 1063, 1072, 1084, 1103, 1126, 1172, 1202, 1211, 1230, 1247, 1339, 1411, 1425, 1476, 1479, 1486, 1517, 1696, 1837, 2272, 3068, 3142, 3150, 3155, 3162, 3187, 3229, 3238, 3251
Zero-point energy: 4.242 eV
Entropy at 298.15 K (vibrations below 60 cm^-1 counted as 60): 450.5 J/(mol K)
Rotational constants (GHz): 1.771, 0.675, 0.505

20
CC(=O)O/C=C(/C#N)C1CC1
C -2.53 1.34 0.27
H 2.44 -1.69 -3.24
H 1.18 0.92 1.24
C -0.82 0.00 1.52
N -3.48 1.99 0.35
H -0.72 2.01 2.44
H 1.16 -0.46 2.42
O 0.36 -0.17 -3.31
C -1.35 0.53 0.23
H -1.19 0.68 -1.90
C -0.81 0.29 -0.97
H 1.74 -2.52 -1.83
C -0.54 0.97 2.64
O 0.31 -0.49 -1.07
H 2.77 -1.12 -1.58
C 0.83 -0.67 -2.32
C 0.60 0.31 1.91
H -0.77 0.64 3.64
C 2.03 -1.56 -2.25
H -1.20 -0.97 1.80